## Bond strengths (calculated, gas phase, 298.15 K, machine-learned potential, ±0.6 kcal/mol)

### C#CCNS(=O)(=O)c1cccc(C=O)c1

bond: radicals formed; bond dissociation enthalpy (kcal/mol)
- C-C: [C]#C + [CH2]NS(=O)(=O)c1cccc(C=O)c1; 118.5
- C-N: C#C[CH2] + [NH]S(=O)(=O)c1cccc(C=O)c1; 79.4
- N-S: C#CC[NH] + O=Cc1cccc([S](=O)=O)c1; 75.0
- C-S: C#CCN[S](=O)=O + O=Cc1c[c]ccc1; 84.9
- C-C: C#CCNS(=O)(=O)c1c[c]ccc1 + formyl radical ([CH]=O); 98.8
- C-H: [C]#CCNS(=O)(=O)c1cccc(C=O)c1 + hydrogen atom ([H]); 133.8
- C-H: C#C[CH]NS(=O)(=O)c1cccc(C=O)c1 + hydrogen atom ([H]); 84.6
- N-H: C#CC[N]S(=O)(=O)c1cccc(C=O)c1 + hydrogen atom ([H]); 103.0
- C-H: C#CCNS(=O)(=O)c1[c]ccc(C=O)c1 + hydrogen atom ([H]); 114.4
- C-H: C#CCNS(=O)(=O)c1c[c]cc(C=O)c1 + hydrogen atom ([H]); 113.4
- C-H: C#CCNS(=O)(=O)c1cc[c]c(C=O)c1 + hydrogen atom ([H]); 115.3
- C-H: C#CCNS(=O)(=O)c1cccc([C]=O)c1 + hydrogen atom ([H]); 91.5
- C-H: C#CCNS(=O)(=O)c1[c]c(C=O)ccc1 + hydrogen atom ([H]); 115.2

### COC=NC(=O)Cc1ccc(C)cc1

- C-O: methyl radical ([CH3]) + Cc1ccc(CC(=O)N=C[O])cc1; 78.8
- C-O: methoxy radical (C[O]) + [CH]=NC(=O)Cc1ccc(C)cc1; 101.7
- C-N: COC=[N] + Cc1ccc(C[C]=O)cc1; 86.2
- C-C: COC=N[C]=O + [CH2]c1ccc(C)cc1; 73.5
- C-C: [CH2]C(=O)N=COC + Cc1cc[c]cc1; 97.8
- C-C: COC=NC(=O)Cc1cc[c]cc1 + methyl radical ([CH3]); 103.4
- C-H: [CH2]OC=NC(=O)Cc1ccc(C)cc1 + hydrogen atom ([H]); 99.8
- C-H: CO[C]=NC(=O)Cc1ccc(C)cc1 + hydrogen atom ([H]); 105.1
- C-H: COC=NC(=O)[CH]c1ccc(C)cc1 + hydrogen atom ([H]); 83.1
- C-H: COC=NC(=O)Cc1[c]cc(C)cc1 + hydrogen atom ([H]); 112.8
- C-H: COC=NC(=O)Cc1c[c]c(C)cc1 + hydrogen atom ([H]); 112.5
- C-H: [CH2]c1ccc(CC(=O)N=COC)cc1 + hydrogen atom ([H]); 89.4

### CC(=O)Oc1ccc(C(=O)O)cc1

- C-C: methyl radical ([CH3]) + O=[C]Oc1ccc(C(=O)O)cc1; 93.4
- C-O: acetyl radical (C[C]=O) + [O]c1ccc(C(=O)O)cc1; 77.1
- C-O: CC([O])=O + O=C(O)c1cc[c]cc1; 100.1
- C-C: CC(=O)Oc1cc[c]cc1 + O=[C]O; 107.6
- C-O: CC(=O)Oc1ccc([C]=O)cc1 + hydroxyl radical ([OH]); 109.6
- C-H: [CH2]C(=O)Oc1ccc(C(=O)O)cc1 + hydrogen atom ([H]); 98.5
- C-H: CC(=O)Oc1[c]cc(C(=O)O)cc1 + hydrogen atom ([H]); 113.7
- C-H: CC(=O)Oc1c[c]c(C(=O)O)cc1 + hydrogen atom ([H]); 114.0
- O-H: CC(=O)Oc1ccc(C([O])=O)cc1 + hydrogen atom ([H]); 109.5

### COC(=O)C1CCN(C(C)C)C(=O)C1

- C-O: methyl radical ([CH3]) + CC(C)N1CCC(C([O])=O)CC1=O; 87.9
- C-O: methoxy radical (C[O]) + CC(C)N1CCC([C]=O)CC1=O; 100.7
- C-C: CO[C]=O + CC(C)N1CC[CH]CC1=O; 91.1
- C-N: COC(=O)C1CC[N]C(=O)C1 + isopropyl radical (C[CH]C); 91.7
- C-C: C[CH]N1CCC(C(=O)OC)CC1=O + methyl radical ([CH3]); 83.4
- C-H: [CH2]OC(=O)C1CCN(C(C)C)C(=O)C1 + hydrogen atom ([H]); 99.6
- C-H: COC(=O)[C]1CCN(C(C)C)C(=O)C1 + hydrogen atom ([H]); 91.7
- C-H: COC(=O)C1[CH]CN(C(C)C)C(=O)C1 + hydrogen atom ([H]); 99.7
- C-H: COC(=O)C1C[CH]N(C(C)C)C(=O)C1 + hydrogen atom ([H]); 90.5
- C-H: COC(=O)C1CCN([C](C)C)C(=O)C1 + hydrogen atom ([H]); 96.0
- C-H: [CH2]C(C)N1CCC(C(=O)OC)CC1=O + hydrogen atom ([H]); 101.2
- C-H: COC(=O)C1[CH]C(=O)N(C(C)C)CC1 + hydrogen atom ([H]); 94.2